# Calculated proton affinities of C=CC(NC(C)=O)SC#N (isolated molecules, 298.15 K, ±0.5 kcal/mol)

ion formed	atom	proton affinity (kcal/mol)
C=CC(NC(C)=[OH+])SC#N	O	206.7